Computed reaction energies (isolated molecules, 298.15 K, from a machine-learned potential, ±0.6 kcal/mol)

| reaction | ΔH (kcal/mol) | Gibbs energy of reaction (kcal/mol) |
| --- | --- | --- |
| NC(CS)CCO + methane, C → 1-propanol, CCCO + NCCS | 8.4 | 5.3 |
| NC(CS)CCO → NC(CS)CC=O + hydrogen, [H][H] | 17.9 | 8.7 |
| NC(CS)C[N+](=O)[O-] + methane, C → CC[N+](=O)[O-] + NCCS | 5.1 | 2.3 |
| NC(CS)C[N+](=O)[O-] + chlorine, ClCl → NC(Cl)(CS)C[N+](=O)[O-] + hydrogen chloride, Cl | -33.8 | -32.8 |
| NC(Cc1ccccc1)CC(F)(F)F + chlorine, ClCl → NC(CC(F)(F)F)C(Cl)c1ccccc1 + hydrogen chloride, Cl | -29.1 | -28.2 |
| NC(Cc1ccccc1)CC(F)(F)F + chlorine, ClCl → NC(Cl)(Cc1ccccc1)CC(F)(F)F + hydrogen chloride, Cl | -32.2 | -30.8 |